Geometry, computed (gas phase, Å, at the energy minimum)

**Cc1ccc(C(=N)Cc2cccs2)cc1, C13H13NS**

Rotational constants (GHz): 2.027, 0.209, 0.204

28
Cc1ccc(C(=N)Cc2cccs2)cc1
H -0.370 1.153 1.627
S 1.693 3.754 0.111
C -1.592 -0.632 -0.219
H 3.438 5.209 0.995
C 2.846 4.342 1.230
H -3.104 -3.654 -2.984
C -2.024 -2.711 -1.386
H -3.957 -3.649 -1.442
C 0.185 1.481 0.745
H 1.301 -1.973 -1.316
H 1.789 1.803 3.123
C -2.977 -3.749 -1.905
C 1.212 2.480 1.161
H 2.548 0.802 0.264
H -0.547 1.944 0.080
H -3.538 -1.485 -0.495
C 0.239 -1.875 -1.146
C 1.931 2.518 2.326
C 0.755 0.249 0.051
C -0.649 -2.831 -1.609
H -2.605 -4.753 -1.706
H -1.988 0.214 0.324
C -0.222 -0.757 -0.441
H -0.273 -3.690 -2.149
C 2.867 3.588 2.368
N 2.000 0.034 -0.123
C -2.479 -1.599 -0.685
H 3.521 3.789 3.203

**Cc1ccc(CC(=N)N(C)C)cc1, C11H16N2**

Rotational constants (GHz): 2.416, 0.341, 0.336

29
Cc1ccc(CC(=N)N(C)C)cc1
H -2.489 2.599 2.110
H 2.694 -1.197 -4.543
H 2.515 0.553 -4.520
H -0.813 1.274 -0.526
H 0.550 -1.662 -3.414
C -1.142 0.576 1.192
C 2.096 -0.394 -2.640
N -1.767 0.672 2.421
H 2.197 0.752 0.558
C 0.201 -1.186 -1.354
H -1.084 -1.100 3.327
C -2.000 -0.532 3.196
N -1.408 1.435 0.281
H -0.715 -1.761 -1.305
C 0.650 -0.514 -0.220
H 3.918 -0.192 -3.764
C 0.915 -1.128 -2.546
C -0.133 -0.557 1.060
C 1.832 0.220 -0.311
H -2.755 -1.184 2.740
H -2.355 -0.244 4.183
C 2.544 0.276 -1.503
H -3.718 1.349 1.948
H -3.100 1.773 3.562
H 0.545 -0.515 1.914
C 2.850 -0.306 -3.937
H -0.664 -1.508 1.127
H 3.463 0.847 -1.550
C -2.832 1.653 2.514